Computed isomers of C9H11NO (isolated molecules, 298.15 K, from a machine-learned potential, ±2 kJ/mol)

{"isomer": "CC(C)c1cnccc1C=O", "relative_enthalpy_kj_per_mol": 0}
{"isomer": "COc1cnccc1C1CC1", "relative_enthalpy_kj_per_mol": 108}